Geometry of CC#CCC(=O)/C=C/[N+](=O)[O-], C7H7NO3, calculated (gas phase, Å, at the energy minimum)

Rotational constants (GHz): 1.466, 0.569, 0.432

18
CC#CCC(=O)/C=C/[N+](=O)[O-] C7H7NO3
C -1.7098 -1.5759 -0.9894
H 1.3972 3.8213 0.5380
H 2.0163 -1.4110 0.7391
C 1.8659 -0.7299 -0.1037
C -0.6500 -1.1370 -0.3212
H -0.0537 3.2117 1.3340
C 0.7088 -1.2684 -0.9271
C 1.5984 0.6181 0.3902
O 0.8794 -1.7919 -2.0037
C 1.3307 1.7301 0.7720
H 2.7586 -0.7628 -0.7242
H -1.6981 -2.0260 -1.9680
O -3.9579 -1.8848 -1.1175
H 1.4761 3.2616 2.2098
H -0.7666 -0.6861 0.6536
C 1.0220 3.0781 1.2383
O -3.1721 -0.9800 0.6964
N -3.0453 -1.4672 -0.4167